# Geometry and vibrations of FC(F)(F)O[C@H]1CC[C@H]2C[C@H]2C1, C8H11F3O, computed (isolated molecules, Å, at the energy minimum)

23
C8H11F3O
H -0.854 1.164 1.648
F -1.188 3.938 -1.285
H -1.298 -2.295 0.016
C 0.732 -1.781 0.753
H -0.073 -3.626 -0.190
C 0.078 -0.310 -1.323
C 0.657 -1.590 -0.745
H -0.215 -1.102 2.556
H 0.690 0.037 -2.155
H 0.974 1.191 -0.073
H -1.630 -0.138 0.757
H -0.926 -0.484 -1.717
C -0.665 0.317 0.992
O -0.817 1.851 -0.889
F -0.179 3.428 0.551
C -0.254 -2.570 -0.054
H 1.147 -0.130 2.032
C -0.342 3.085 -0.736
H 1.589 -2.335 1.110
C 0.270 -0.677 1.676
C -0.020 0.795 -0.291
H 1.466 -2.024 -1.315
F 0.855 3.256 -1.319

Harmonic vibrations (cm^-1): 34, 67, 75, 155, 229, 289, 296, 321, 396, 431, 456, 488, 508, 594, 631, 677, 680, 762, 800, 832, 857, 891, 924, 929, 964, 1003, 1033, 1056, 1074, 1107, 1111, 1136, 1148, 1167, 1179, 1206, 1239, 1252, 1269, 1306, 1328, 1334, 1355, 1377, 1396, 1400, 1426, 1434, 1497, 1501, 1502, 1519, 3029, 3045, 3048, 3065, 3076, 3102, 3113, 3138, 3162, 3177, 3230
Zero-point energy: 489.4 kJ/mol
Entropy at 298.15 K (vibrations below 60 cm^-1 counted as 60): 424.6 J/(mol K)
Rotational constants (GHz): 2.258, 0.505, 0.468